Electron affinities of radicals (calculated, gas phase, 298.15 K, ±0.02 eV):

radical: anion | electron affinity (eV)
O=C([CH]Br)NCBr: O=C([CH-]Br)NCBr | 2.399
CC(C)(C)C1=C[N]c2cc([N+](=O)[O-])ccc21: CC(C)(C)c1c[n-]c2cc([N+](=O)[O-])ccc12 | 3.102